# Computed conformers (isolated molecules, atoms numbered as in the SMILES, hydrogens last, ±0.004 eV)

## CCOC[C@@](C)(CNC#N)c1[nH]nnc1CCO

| conformer | shape | relative energy (eV) |
| --- | --- | --- |
| 1 | C1-C2-O3-C4 -176°; C2-O3-C4-C5 168°; O3-C4-C5-C6 -175°; C4-C5-C7-N8 -57°; C5-C7-N8-C9 92°; hydrogen bond N12-H···O3 2.03 Å; hydrogen bond O18-H···N14 2.08 Å | 0.000 |
| 2 | C1-C2-O3-C4 176°; C2-O3-C4-C5 177°; O3-C4-C5-C6 176°; C4-C5-C7-N8 66°; C5-C7-N8-C9 -174°; hydrogen bond N8-H···O3 1.98 Å; hydrogen bond N12-H···N8 2.26 Å | 0.023 |
| 3 | C1-C2-O3-C4 180°; C2-O3-C4-C5 176°; O3-C4-C5-C6 57°; C4-C5-C7-N8 164°; C5-C7-N8-C9 67°; hydrogen bond N8-H···O18 1.96 Å | 0.080 |
| 4 | C1-C2-O3-C4 180°; C2-O3-C4-C5 -172°; O3-C4-C5-C6 60°; C4-C5-C7-N8 -61°; C5-C7-N8-C9 -94°; hydrogen bond N12-H···O3 2.04 Å; hydrogen bond O18-H···N14 2.06 Å | 0.155 |

## CCOC[C@@](C)(Nc1nn[nH]n1)[C@H](Br)C(N)=O

| conformer | shape | relative energy (eV) |
| --- | --- | --- |
| 1 | C1-C2-O3-C4 -180°; C2-O3-C4-C5 -176°; O3-C4-C5-C6 -66°; C4-C5-N7-C8 -169°; C5-N7-C8-N9 -45°; hydrogen bond N7-H···O3 2.11 Å; hydrogen bond N16-H···N9 2.26 Å | 0.000 |
| 2 | C1-C2-O3-C4 -178°; C2-O3-C4-C5 -180°; O3-C4-C5-C6 66°; C4-C5-N7-C8 -67°; C5-N7-C8-N9 -157°; hydrogen bond N7-H···O17 2.01 Å | 0.097 |
| 3 | C1-C2-O3-C4 179°; C2-O3-C4-C5 178°; O3-C4-C5-C6 -177°; C4-C5-N7-C8 175°; C5-N7-C8-N9 31°; hydrogen bond N16-H···O3 1.91 Å | 0.110 |
| 4 | C1-C2-O3-C4 -176°; C2-O3-C4-C5 156°; O3-C4-C5-C6 46°; C4-C5-N7-C8 69°; C5-N7-C8-N9 -27° | 0.126 |
| 5 | C1-C2-O3-C4 81°; C2-O3-C4-C5 -164°; O3-C4-C5-C6 -67°; C4-C5-N7-C8 49°; C5-N7-C8-N9 32° | 0.134 |

## CCOC[C@@](C)(OCc1nnon1)[C@@H](S)Cl

| conformer | shape | relative energy (eV) |
| --- | --- | --- |
| 1 | C1-C2-O3-C4 -179°; C2-O3-C4-C5 -178°; O3-C4-C5-C6 -49°; C4-C5-O7-C8 -79°; C5-O7-C8-C9 -89° | 0.000 |
| 2 | C1-C2-O3-C4 179°; C2-O3-C4-C5 -176°; O3-C4-C5-C6 164°; C4-C5-O7-C8 59°; C5-O7-C8-C9 99° | 0.016 |
| 3 | C1-C2-O3-C4 -69°; C2-O3-C4-C5 -159°; O3-C4-C5-C6 165°; C4-C5-O7-C8 60°; C5-O7-C8-C9 96° | 0.018 |
| 4 | C1-C2-O3-C4 179°; C2-O3-C4-C5 170°; O3-C4-C5-C6 65°; C4-C5-O7-C8 58°; C5-O7-C8-C9 -102° | 0.041 |
| 5 | C1-C2-O3-C4 67°; C2-O3-C4-C5 165°; O3-C4-C5-C6 64°; C4-C5-O7-C8 -56°; C5-O7-C8-C9 95° | 0.059 |

## CCOC[C@@](C)(S)c1nncnc1C

| conformer | shape | relative energy (eV) |
| --- | --- | --- |
| 1 | C1-C2-O3-C4 -178°; C2-O3-C4-C5 152°; O3-C4-C5-C6 59°; C4-C5-S7-H25 63°; C4-C5-C8-N9 -15° | 0.000 |
| 2 | C1-C2-O3-C4 -180°; C2-O3-C4-C5 -178°; O3-C4-C5-C6 -61°; C4-C5-S7-H25 -38°; C4-C5-C8-N9 13° | 0.022 |
| 3 | C1-C2-O3-C4 -177°; C2-O3-C4-C5 -177°; O3-C4-C5-C6 -176°; C4-C5-S7-H25 41°; C4-C5-C8-N9 92° | 0.040 |
| 4 | C1-C2-O3-C4 179°; C2-O3-C4-C5 -178°; O3-C4-C5-C6 74°; C4-C5-S7-H25 -63°; C4-C5-C8-N9 131° | 0.054 |